## Isomers, computed (isolated molecules, 298.15 K)

### C13H18BN3O3S (±1.3 kJ/mol)

isomer                                            relative enthalpy (kJ/mol)
N#Cc1nc(CCC[C@@]23CCC[C@@H]2[C@@H](B(O)O)SC3)no1  0
N#Cc1nc(CCC[C@@]23CCC[C@@H]2[C@H](B(O)O)SC3)no1   17
N#Cc1nc(CCC[C@@]23CCC[C@H]2[C@H](B(O)O)SC3)no1    28
N#Cc1nc(CCC[C@@]23CCC[C@H]2[C@@H](B(O)O)SC3)no1   37

### C7H12NO3P (±0.9 kJ/mol)

isomer                            relative enthalpy (kJ/mol)
CP(C)[C@@H]1C(=O)NC(=O)[C@H]1CO   0
CP(C)[C@@H]1C(=O)NC(=O)[C@@H]1CO  4

### C9H17NO2 (±0.9 kJ/mol)

isomer                  relative enthalpy (kJ/mol)
COC(=O)/C=C/N(C)CC(C)C  0
COC(=O)/C=C\N(C)CC(C)C  22

### C13H15F3N4O3 (±4 kJ/mol)

isomer                                                 relative enthalpy (kJ/mol)
C[C@@]1(C(F)(F)F)N[C@H](/C=N/O)C[C@H]1Oc1cccnc1/C=N\O  0
CN(C)/C(=C/C(N)=O)ON(C#CCO)c1cc[nH]c1C(F)(F)F          105

### C2H4ClNOS (±0.7 kJ/mol)

isomer        relative enthalpy (kJ/mol)
O/N=C(\Cl)CS  0
O/N=C(/Cl)CS  9

### C13H12O2 (±3 kJ/mol)

isomer                         relative enthalpy (kJ/mol)
O=C(O)/C=C/C=C/C=C/c1ccccc1    0
O/C(=C\c1ccccc1)Cc1ccco1       45
C/C(=C/c1ccco1)Oc1ccccc1       74
O[C@@H](/C=C/c1ccccc1)c1ccco1  75
C#CCCOC(=O)/C=C/c1ccccc1       133
C#C/C=C/C(=O)OCCc1ccccc1       138
CC#CCC(=O)/C=C/Oc1ccccc1       194
C#CCCC(=O)/C=C/Oc1ccccc1       204
C#C/C=C/C(=O)Cc1ccc(OC)cc1     213
CC#C[C@@H](C=O)/C=C/Oc1ccccc1  231
C#C/C=C/[C@@H](OC=C)Oc1ccccc1  289
C#C[C@@H](/C=C\Oc1ccccc1)OC=C  322

### C9H17NS (±0.9 kJ/mol)

isomer                     relative enthalpy (kJ/mol)
C1CC[C@@H]2CNSCC[C@H]2C1   0
C1CC[C@@H]2CNSCC[C@@H]2C1  11

### C15H26N2O2S2 (±4 kJ/mol)

isomer                                                           relative enthalpy (kJ/mol)
NN[C@@H]1[C@@H]2[C@@H](CC[C@H]1SC[C@H]1CCCS1)CC[C@H]2C(=O)O      0
C1N[C@@H]2CC[C@@H](S[C@@H]3CCS[C@@H]4CCO[C@H]4N3)C[C@H]2CO1      76
O=S(=O)([C@@H]1CCN[C@@H]2CCCC[C@H]2C1)[C@@H]1CN[C@H]2SC[C@@H]12  96
CC[C@@H]1C[C@@H]2[C@]3(CO/C=N\O)CCC[C@H](N)[C@H]3S[C@]12SC       221